## Isomers, calculated (gas phase, 298.15 K)

### C15H26ClF3N2O (±0.3 kcal/mol)

| isomer | enthalpy above the lowest of these (kcal/mol) |
| --- | --- |
| FC(F)(F)O[C@H]1CCCCC[C@H](CCC[C@@]2(Cl)CCCN2)N1 | 0.0 |
| FC(F)(F)O[C@H]1CCCCC[C@H](CCC[C@]2(Cl)CCCN2)N1 | 2.0 |
| FC(F)(F)O[C@H]1CCCCC[C@@H](CCC[C@@]2(Cl)CCCN2)N1 | 4.8 |
| FC(F)(F)O[C@H]1CCCCC[C@@H](CCC[C@]2(Cl)CCCN2)N1 | 6.7 |

### C12H15N (±0.2 kcal/mol)

| isomer | enthalpy above the lowest of these (kcal/mol) |
| --- | --- |
| C=C(C)/C=N/Cc1ccc(C)cc1 | 0.0 |
| C=C(C)/C=N\Cc1ccc(C)cc1 | 7.1 |

### C10H11N3O3S (±0.7 kcal/mol)

| isomer | enthalpy above the lowest of these (kcal/mol) |
| --- | --- |
| CC(=O)Nc1ccc2nc(S(C)(=O)=O)[nH]c2c1 | 0.0 |
| O=S(=O)(Nc1ncc[nH]1)c1ccccc1CO | 15.1 |

### C12H22BrN3O5S2 (±0.3 kcal/mol)

| isomer | enthalpy above the lowest of these (kcal/mol) |
| --- | --- |
| CO[C@H]1N[C@@H](N)O[C@](S)([N+](=O)[O-])[C@H]1[C@H](Br)O[C@@H]1CCCC[C@@H]1S | 0.0 |
| CO[C@H]1N[C@@H](N)O[C@](S)([N+](=O)[O-])[C@@H]1[C@@H](Br)O[C@@H]1CCCC[C@H]1S | 0.2 |
| CO[C@H]1N[C@@H](N)O[C@](S)([N+](=O)[O-])[C@@H]1[C@H](Br)O[C@@H]1CCCC[C@@H]1S | 0.8 |
| CO[C@H]1N[C@H](N)O[C@](S)([N+](=O)[O-])[C@H]1[C@@H](Br)O[C@@H]1CCCC[C@H]1S | 1.0 |

### C14H18OS (±0.3 kcal/mol)

| isomer | enthalpy above the lowest of these (kcal/mol) |
| --- | --- |
| C=C[C@H](Cc1ccccc1)OC/C=C/SC | 0.0 |
| C=C[C@H](Cc1ccccc1)OC/C=C\SC | 0.6 |

### C12H15NO2 (±0.7 kcal/mol)

| isomer | enthalpy above the lowest of these (kcal/mol) |
| --- | --- |
| CC(=O)CC(=N)OCc1ccc(C)cc1 | 0.0 |
| C=C(C)COC(=N)COc1ccccc1 | 24.6 |